# Computed enthalpies of homolysis (gas phase, 298.15 K, from a machine-learned potential, ±0.5 kcal/mol)

## C=CC=Nc1ccc(C#N)cc1

bond	radicals formed	enthalpy of homolysis (kcal/mol)
C-C	C=CC=Nc1cc[c]cc1 + [C]#N	134.6
C-H	C=CC=Nc1c[c]c(C#N)cc1 + [H]	114.2
C-H	C=CC=Nc1[c]cc(C#N)cc1 + [H]	113.6
C-H	[CH]=CC=Nc1ccc(C#N)cc1 + [H]	112.0
C-C	[CH]=C + [CH]=Nc1ccc(C#N)cc1	105.9
C-H	C=[C]C=Nc1ccc(C#N)cc1 + [H]	102.8
C-H	C=C[C]=Nc1ccc(C#N)cc1 + [H]	98.7
C-N	C=CC=[N] + N#Cc1cc[c]cc1	93.4

## NC=CC=Cc1ccc(F)cc1

bond	radicals formed	enthalpy of homolysis (kcal/mol)
C-F	NC=CC=Cc1cc[c]cc1 + [F]	126.6
C-C	[CH]=CN + [CH]=Cc1ccc(F)cc1	119.0
C-C	[CH]=CC=CN + Fc1cc[c]cc1	118.7
C-H	NC=CC=Cc1c[c]c(F)cc1 + [H]	114.8
C-H	NC=CC=Cc1[c]cc(F)cc1 + [H]	112.1
C-H	N[C]=CC=Cc1ccc(F)cc1 + [H]	107.3
C-H	NC=CC=[C]c1ccc(F)cc1 + [H]	106.1
C-N	[NH2] + [CH]=CC=Cc1ccc(F)cc1	103.5
C-H	NC=[C]C=Cc1ccc(F)cc1 + [H]	101.3
C-H	NC=C[C]=Cc1ccc(F)cc1 + [H]	99.0
N-H	[NH]C=CC=Cc1ccc(F)cc1 + [H]	78.7

## O=CCC=Cc1cccc(Cc2ccccc2)c1

bond	radicals formed	enthalpy of homolysis (kcal/mol)
C-C	[CH]=CCC=O + [c]1cccc(Cc2ccccc2)c1	117.2
C-H	O=CCC=Cc1[c]ccc(Cc2ccccc2)c1 + [H]	112.9
C-H	O=CCC=Cc1cc[c]c(Cc2ccccc2)c1 + [H]	112.9
C-H	O=CCC=Cc1cccc(Cc2cc[c]cc2)c1 + [H]	112.8
C-H	O=CCC=Cc1cccc(Cc2[c]cccc2)c1 + [H]	112.8
C-H	O=CCC=Cc1c[c]cc(Cc2ccccc2)c1 + [H]	112.4
C-H	O=CCC=Cc1cccc(Cc2c[c]ccc2)c1 + [H]	112.4
C-H	O=CCC=Cc1[c]c(Cc2ccccc2)ccc1 + [H]	110.5
C-H	O=CC[C]=Cc1cccc(Cc2ccccc2)c1 + [H]	108.9
C-H	O=CCC=[C]c1cccc(Cc2ccccc2)c1 + [H]	104.6
C-C	[CH2]C=O + [CH]=Cc1cccc(Cc2ccccc2)c1	94.3
C-C	[CH2]c1cccc(C=CCC=O)c1 + [c]1ccccc1	91.3
C-C	O=CCC=Cc1c[c]ccc1 + [CH2]c1ccccc1	91.2
C-H	O=[C]CC=Cc1cccc(Cc2ccccc2)c1 + [H]	89.3
C-H	O=CCC=Cc1cccc([CH]c2ccccc2)c1 + [H]	83.6
C-H	O=C[CH]C=Cc1cccc(Cc2ccccc2)c1 + [H]	76.0
C-C	[CH]=O + [CH2]C=Cc1cccc(Cc2ccccc2)c1	64.3

## COC(N)C(=O)NCC(C)C

bond	radicals formed	enthalpy of homolysis (kcal/mol)
N-H	COC(N)C(=O)[N]CC(C)C + [H]	110.5
N-H	COC([NH])C(=O)NCC(C)C + [H]	103.2
C-H	[CH2]C(C)CNC(=O)C(N)OC + [H]	101.8
C-N	COC(N)C([NH])=O + [CH2]C(C)C	99.8
C-N	COC(N)[C]=O + CC(C)C[NH]	99.4
C-H	COC(N)C(=O)NC[C](C)C + [H]	97.5
C-H	[CH2]OC(N)C(=O)NCC(C)C + [H]	97.4
C-H	COC(N)C(=O)N[CH]C(C)C + [H]	93.5
C-C	C[CH]CNC(=O)C(N)OC + [CH3]	89.6
C-H	CO[C](N)C(=O)NCC(C)C + [H]	85.0
C-C	CO[CH]N + CC(C)CN[C]=O	83.9
C-O	[CH3] + CC(C)CNC(=O)C(N)[O]	82.5
C-C	[CH2]NC(=O)C(N)OC + C[CH]C	81.9
C-N	CO[CH]C(=O)NCC(C)C + [NH2]	81.0
C-O	C[O] + CC(C)CNC(=O)[CH]N	78.0

## N#CC(O)Cc1ccc(F)cc1

bond	radicals formed	enthalpy of homolysis (kcal/mol)
C-F	N#CC(O)Cc1cc[c]cc1 + [F]	126.5
C-H	N#CC(O)Cc1c[c]c(F)cc1 + [H]	115.5
C-C	[C]#N + O[CH]Cc1ccc(F)cc1	114.0
C-H	N#CC(O)Cc1[c]cc(F)cc1 + [H]	113.0
O-H	N#CC([O])Cc1ccc(F)cc1 + [H]	108.9
C-C	[CH2]C(O)C#N + Fc1cc[c]cc1	106.4
C-H	N#CC(O)[CH]c1ccc(F)cc1 + [H]	91.2
C-H	N#C[C](O)Cc1ccc(F)cc1 + [H]	87.3
C-O	N#C[CH]Cc1ccc(F)cc1 + [OH]	86.5
C-C	N#C[CH]O + [CH2]c1ccc(F)cc1	67.4

## CCC(C)(C)C(=O)O

bond	radicals formed	enthalpy of homolysis (kcal/mol)
O-H	CCC(C)(C)C([O])=O + [H]	108.6
C-O	CCC(C)(C)[C]=O + [OH]	108.4
C-H	[CH2]C(C)(CC)C(=O)O + [H]	102.3
C-H	[CH2]CC(C)(C)C(=O)O + [H]	101.4
C-H	C[CH]C(C)(C)C(=O)O + [H]	99.3
C-C	[CH3] + [CH2]C(C)(C)C(=O)O	90.1
C-C	CC[C](C)C + O=[C]O	89.9
C-C	CC[C](C)C(=O)O + [CH3]	80.0
C-C	[CH2]C + C[C](C)C(=O)O	78.6

## CNC1COCC2CSCCCC21C(C)=O

bond	radicals formed	enthalpy of homolysis (kcal/mol)
C-H	[CH2]C(=O)C12CCCSCC1COCC2NC + [H]	96.5
C-H	CNC1[CH]OCC2CSCCCC21C(C)=O + [H]	96.3
C-H	CNC1CO[CH]C2CSCCCC21C(C)=O + [H]	95.9
N-H	C[N]C1COCC2CSCCCC21C(C)=O + [H]	95.5
C-H	CNC1COCC2CSCC[CH]C21C(C)=O + [H]	95.2
C-H	CNC1COCC2CSC[CH]CC21C(C)=O + [H]	94.1
C-H	CNC1COCC2CS[CH]CCC21C(C)=O + [H]	93.8
C-H	[CH2]NC1COCC2CSCCCC21C(C)=O + [H]	93.1
C-H	CNC1COCC2[CH]SCCCC21C(C)=O + [H]	92.6
C-H	CNC1COC[C]2CSCCCC21C(C)=O + [H]	91.9
C-H	CN[C]1COCC2CSCCCC12C(C)=O + [H]	91.6
C-C	CNC1COCC2CSCCCC21[C]=O + [CH3]	81.7
C-N	[CH3] + CC(=O)C12CCCSCC1COCC2[NH]	81.6
C-N	C[NH] + CC(=O)C12[CH]COCC1CSCCC2	80.3
C-C	CNC1COCC2CSCCC[C]21 + C[C]=O	76.1

## Cc1ccc(C(O)(O)CC(N)=O)cc1

bond	radicals formed	enthalpy of homolysis (kcal/mol)
N-H	Cc1ccc(C(O)(O)CC([NH])=O)cc1 + [H]	114.0
C-H	Cc1c[c]c(C(O)(O)CC(N)=O)cc1 + [H]	113.6
C-H	Cc1[c]cc(C(O)(O)CC(N)=O)cc1 + [H]	112.4
O-H	Cc1ccc(C([O])(O)CC(N)=O)cc1 + [H]	109.6
C-C	[CH3] + NC(=O)CC(O)(O)c1cc[c]cc1	103.3
C-N	Cc1ccc(C(O)(O)C[C]=O)cc1 + [NH2]	101.6
C-C	Cc1cc[c]cc1 + NC(=O)C[C](O)O	99.9
C-H	Cc1ccc(C(O)(O)[CH]C(N)=O)cc1 + [H]	99.1
C-C	[CH2]C(O)(O)c1ccc(C)cc1 + N[C]=O	92.3
C-H	[CH2]c1ccc(C(O)(O)CC(N)=O)cc1 + [H]	91.5
C-O	Cc1ccc([C](O)CC(N)=O)cc1 + [OH]	89.2
C-C	Cc1ccc([C](O)O)cc1 + [CH2]C(N)=O	79.7